**Calculated vibrations (isolated molecules, harmonic)**

C#Cc1cc(NC(=O)c2cccc3cnoc23)ccn1, C15H9N3O2

Frequencies (harmonic, cm-1): 20, 39, 61, 65, 128, 128, 139, 203, 212, 245, 249, 283, 340, 342, 383, 466, 480, 490, 491, 537, 546, 570, 614, 624, 630, 640, 648, 652, 663, 745, 752, 762, 768, 822, 832, 875, 882, 884, 894, 896, 936, 947, 956, 1000, 1004, 1005, 1041, 1075, 1121, 1158, 1189, 1204, 1216, 1256, 1259, 1308, 1314, 1331, 1351, 1376, 1415, 1440, 1506, 1508, 1561, 1575, 1637, 1647, 1650, 1660, 1750, 2174, 3178, 3189, 3198, 3208, 3218, 3251, 3268, 3463, 3586
Zero-point energy: 5.711 eV
Entropy at 298.15 K (vibrations below 60 cm^-1 counted as 60): 528.3 J/(mol K)
Rotational constants (GHz): 0.740, 0.180, 0.145

Nc1ccc([P@@H]CC2CC2)cc1, C10H14NP

Frequencies (harmonic, cm-1): 31, 38, 66, 113, 143, 210, 234, 292, 317, 351, 367, 390, 412, 422, 519, 603, 644, 648, 660, 721, 741, 785, 826, 830, 833, 841, 848, 870, 909, 957, 962, 976, 1006, 1032, 1044, 1072, 1090, 1107, 1133, 1144, 1145, 1202, 1203, 1225, 1249, 1266, 1308, 1311, 1354, 1409, 1454, 1454, 1474, 1516, 1540, 1618, 1648, 1669, 2396, 3023, 3071, 3137, 3143, 3165, 3166, 3168, 3181, 3185, 3222, 3236, 3571, 3676
Zero-point energy: 5.925 eV
Entropy at 298.15 K (vibrations below 60 cm^-1 counted as 60): 457.3 J/(mol K)
Rotational constants (GHz): 1.485, 0.448, 0.390

CC(C)C1=CCC[C@@H]1[C@@H]1CO1, C10H16O

Frequencies (harmonic, cm-1): 42, 72, 83, 132, 183, 216, 236, 267, 279, 318, 331, 371, 419, 509, 574, 652, 687, 808, 835, 854, 868, 886, 920, 930, 942, 953, 976, 996, 1018, 1064, 1083, 1105, 1125, 1131, 1153, 1158, 1177, 1205, 1220, 1251, 1271, 1286, 1292, 1310, 1333, 1340, 1349, 1392, 1406, 1419, 1452, 1491, 1496, 1498, 1509, 1510, 1519, 1532, 1690, 3005, 3024, 3032, 3034, 3052, 3063, 3078, 3103, 3106, 3110, 3111, 3114, 3116, 3117, 3194, 3198
Zero-point energy: 6.545 eV
Entropy at 298.15 K (vibrations below 60 cm^-1 counted as 60): 438.6 J/(mol K)
Rotational constants (GHz): 1.379, 0.909, 0.650